Reaction thermochemistry (calculated, isolated molecules, 298.15 K, ±0.6 to 1.2 kcal/mol):

reaction	heat of reaction (kcal/mol)	Gibbs energy of reaction (kcal/mol)	log10 K
CC(C)(C)C(C(C#N)Cc1cnn[nH]1)n1cncn1 + methane (C) = CC(C)(C)C(CC#N)n1cncn1 + CCc1cnn[nH]1	4.8	0.6	-0.4
CC(C)(C)C(C(C#N)Cc1cnn[nH]1)n1cncn1 + chlorine (ClCl) = CC(C)(C)C(C(C#N)Cc1cnn[nH]1)n1ncnc1Cl + hydrogen chloride (Cl)	-26.5	-25.5	18.7
CC(C)(C)C(C(C#N)Cc1cnn[nH]1)n1cncn1 + nitric acid (O[N+](=O)[O-]) = CC(C)(C)C(C(C#N)Cc1cnn[nH]1)n1ncnc1[N+](=O)[O-] + water (O)	-14.3	-13.3	9.7
CC(C)(C)C(C(C#N)Cc1cnn[nH]1)n1cncn1 + nitric acid (O[N+](=O)[O-]) = CC(C)(C)C(C(C#N)Cc1cnn[nH]1)n1cnc([N+](=O)[O-])n1 + water (O)	-21.5	-20.0	14.6
CC(C)(C)C(C(C#N)Cc1cnn[nH]1)n1cncn1 + chlorine (ClCl) = CC(C)(CCl)C(C(C#N)Cc1cnn[nH]1)n1cncn1 + hydrogen chloride (Cl)	-25.4	-25.1	18.4
CC(C)(C)C(C(C#N)Cc1cnn[nH]1)n1cncn1 + chlorine (ClCl) = CC(C)(C)C(C(C#N)C(Cl)c1cnn[nH]1)n1cncn1 + hydrogen chloride (Cl)	-23.0	-22.3	16.4
CC(C)(C)C(C(C#N)Cc1cnn[nH]1)n1cncn1 + water (O) = CC(C)(C)C(C(Cc1cnn[nH]1)C(N)=O)n1cncn1	-19.4	-7.3	5.4
CC(C)(C)C(C(C#N)Cc1cnn[nH]1)n1cncn1 + chlorine (ClCl) = CC(C)(C)C(C(C#N)Cc1[nH]nnc1Cl)n1cncn1 + hydrogen chloride (Cl)	-23.3	-22.6	16.6
CC(C)(C)C(C(F)Cc1cncs1)[Si](C)(C)C + chlorine (ClCl) = CC(C)(C)C(C(F)Cc1cncs1)[Si](C)(C)CCl + hydrogen chloride (Cl)	-27.3	-26.3	19.3
CC(C)(C)C(C(F)Cc1cncs1)[Si](C)(C)C + chlorine (ClCl) = CC(C)(C)C(C(F)(Cl)Cc1cncs1)[Si](C)(C)C + hydrogen chloride (Cl)	-27.6	-26.1	19.1
CC(C)(C)C(C(F)Cc1cncs1)[Si](C)(C)C + nitric acid (O[N+](=O)[O-]) = CC(C)(C)C(C(F)Cc1cnc([N+](=O)[O-])s1)[Si](C)(C)C + water (O)	-23.9	-22.2	16.2
CC(C)(C)C(C(F)Cc1cncs1)[Si](C)(C)C + methane (C) = CC(C(F)Cc1cncs1)[Si](C)(C)C + isobutane (CC(C)C)	0.0	-3.6	2.6
CC(C)(C)C(C(F)Cc1cncs1)[Si](C)(C)C + nitric acid (O[N+](=O)[O-]) = CC(C)(C)C(C(F)Cc1scnc1[N+](=O)[O-])[Si](C)(C)C + water (O)	-26.6	-24.5	17.9
CC(C)(C)C(C(F)Cc1cncs1)[Si](C)(C)C + chlorine (ClCl) = CC(C)(C)C(C(F)Cc1scnc1Cl)[Si](C)(C)C + hydrogen chloride (Cl)	-29.5	-28.4	20.8
CC(C)(C)C(C(F)Cc1cncs1)[Si](C)(C)C + methane (C) = CC(C)(C)C(CF)[Si](C)(C)C + CCc1cncs1	6.0	2.3	-1.7
CC(C)(C)C(C(F)Cc1cncs1)[Si](C)(C)C + chlorine (ClCl) = CC(C)(C)C(C(F)Cc1cnc(Cl)s1)[Si](C)(C)C + hydrogen chloride (Cl)	-25.8	-25.3	18.5
CC(C)(C)C(C)(C)c1ccc[nH]1 + chlorine (ClCl) = CC(C)(CCl)C(C)(C)c1ccc[nH]1 + hydrogen chloride (Cl)	-27.9	-27.3	20.0
CC(C)(C)C(C)(C)c1ccc[nH]1 + methane (C) = neopentane (CC(C)(C)C) + CC(C)c1ccc[nH]1	0.1	-2.2	1.6
CC(C)(C)C(C)(C)c1ccc[nH]1 + nitric acid (O[N+](=O)[O-]) = CC(C)(C)C(C)(C)c1cc([N+](=O)[O-])c[nH]1 + water (O)	-32.0	-30.5	22.4
CC(C)(C)C(C)(C)c1ccc[nH]1 + chlorine (ClCl) = CC(C)(C)C(C)(C)c1ccc(Cl)[nH]1 + hydrogen chloride (Cl)	-27.5	-27.1	19.8
CC(C)(C)C(C)(C)c1ccc[nH]1 + methane (C) = ethane (CC) + CC(c1ccc[nH]1)C(C)(C)C	1.8	-0.2	0.2
CC(C)(C)C(C)(C)c1ccc[nH]1 + chlorine (ClCl) = CC(C)(C)C(C)(C)c1[nH]ccc1Cl + hydrogen chloride (Cl)	-26.3	-25.7	18.8
CC(C)(C)C(C)(C)c1ccc[nH]1 + chlorine (ClCl) = CC(C)(C)C(C)(CCl)c1ccc[nH]1 + hydrogen chloride (Cl)	-27.4	-26.8	19.6
CC(C)(C)C(C)(C)c1ccc[nH]1 + nitric acid (O[N+](=O)[O-]) = CC(C)(C)C(C)(C)c1[nH]ccc1[N+](=O)[O-] + water (O)	-26.4	-24.5	18.0
CC(C)(C)C(C)(CC(=O)Oc1ccccc1)c1ncccn1 + methane (C) = ethane (CC) + CC(C)C(C)(CC(=O)Oc1ccccc1)c1ncccn1	2.6	0.9	-0.7
CC(C)(C)C(C)(CC(=O)Oc1ccccc1)c1ncccn1 + chlorine (ClCl) = CC(C)(C)C(C)(CC(=O)Oc1ccccc1)c1ncc(Cl)cn1 + hydrogen chloride (Cl)	-27.5	-26.8	19.7
CC(C)(C)C(C)(CC(=O)Oc1ccccc1)c1ncccn1 + water (O) = CC(C)(C)C(C)(CC(=O)O)c1ncccn1 + phenol (Oc1ccccc1)	-1.3	-3.5	2.5
CC(C)(C)C(C)(CC(=O)Oc1ccccc1)c1ncccn1 + chlorine (ClCl) = CC(C)(C)C(C)(c1ncccn1)C(Cl)C(=O)Oc1ccccc1 + hydrogen chloride (Cl)	-23.3	-22.3	16.4
CC(C)(C)C(C)(CC(=O)Oc1ccccc1)c1ncccn1 + nitric acid (O[N+](=O)[O-]) = CC(C)(C)C(C)(CC(=O)Oc1ccccc1[N+](=O)[O-])c1ncccn1 + water (O)	-27.3	-25.2	18.4
CC(C)(C)C(C)(CC(=O)Oc1ccccc1)c1ncccn1 + nitric acid (O[N+](=O)[O-]) = CC(C)(C)C(C)(CC(=O)Oc1ccccc1)c1nccc([N+](=O)[O-])n1 + water (O)	-27.9	-26.2	19.2
CC(C)(C)C(C)(CC(=O)Oc1ccccc1)c1ncccn1 + chlorine (ClCl) = CC(C)(C)C(C)(CC(=O)Oc1cccc(Cl)c1)c1ncccn1 + hydrogen chloride (Cl)	-28.7	-28.0	20.5
CC(C)(C)C(C)(CC(=O)Oc1ccccc1)c1ncccn1 + chlorine (ClCl) = CC(C)(CCl)C(C)(CC(=O)Oc1ccccc1)c1ncccn1 + hydrogen chloride (Cl)	-27.7	-26.9	19.7
CC(C)(C)C(CO)c1ccccc1Cl + chlorine (ClCl) = CC(C)(C)C(CO)c1cc(Cl)ccc1Cl + hydrogen chloride (Cl)	-30.0	-29.2	21.4
CC(C)(C)C(CO)c1ccccc1Cl = C=C(c1ccccc1Cl)C(C)(C)C + water (O)	5.6	-5.4	3.9
CC(C)(C)C(CO)c1ccccc1Cl + chlorine (ClCl) = CC(C)(C)C(c1ccccc1Cl)C(O)Cl + hydrogen chloride (Cl)	-33.5	-32.2	23.6
CC(C)(C)C(CO)c1ccccc1Cl = CC(C)(C)C(C=O)c1ccccc1Cl + hydrogen ([H][H])	15.6	7.2	-5.2
CC(C)(C)C(CO)c1ccccc1Cl + methane (C) = CC(c1ccccc1Cl)C(C)(C)C + methanol (CO)	4.6	2.8	-2.0
CC(C)(C)C(CO)c1ccccc1Cl + chlorine (ClCl) = CC(C)(C)C(Cl)(CO)c1ccccc1Cl + hydrogen chloride (Cl)	-25.0	-22.9	16.8
CC(C)(C)C(CO)c1ccccc1Cl + methane (C) = neopentane (CC(C)(C)C) + OCCc1ccccc1Cl	-1.6	-3.0	2.2
CC(C)(C)C(CO)c1ccccc1Cl + nitric acid (O[N+](=O)[O-]) = CC(C)(C)C(CO)c1cccc([N+](=O)[O-])c1Cl + water (O)	-23.9	-22.2	16.2
CC(C)(C)C(F)Oc1nnc(F)s1 + chlorine (ClCl) = CC(C)(CCl)C(F)Oc1nnc(F)s1 + hydrogen chloride (Cl)	-27.6	-26.8	19.6
CC(C)(C)C(F)Oc1nnc(F)s1 + methane (C) = isobutane (CC(C)C) + CC(F)Oc1nnc(F)s1	4.9	2.6	-1.9
CC(C)(C)C(F)Oc1nnc(F)s1 + chlorine (ClCl) = CC(C)(C)C(F)(Cl)Oc1nnc(F)s1 + hydrogen chloride (Cl)	-27.4	-26.2	19.2
CC(C)(C)C(N)C1CO1 + chlorine (ClCl) = CC(C)(C)C(N)(Cl)C1CO1 + hydrogen chloride (Cl)	-35.2	-34.3	25.1
CC(C)(C)C(N)C1CO1 + chlorine (ClCl) = CC(C)(C)C(N)C1(Cl)CO1 + hydrogen chloride (Cl)	-30.8	-30.0	22.0
CC(C)(C)C(N)C1CO1 + water (O) = CC(C)(C)C(N)C(O)CO	-21.7	-11.0	8.1
CC(C)(C)C(N)C1CO1 + methane (C) = isobutane (CC(C)C) + CC(N)C1CO1	3.3	1.0	-0.7
CC(C)(C)C(N)c1ncnc(Cl)c1Nc1ccns1 + chlorine (ClCl) = CC(C)(C)C(N)(Cl)c1ncnc(Cl)c1Nc1ccns1 + hydrogen chloride (Cl)	-27.2	-26.1	19.2
CC(C)(C)C(N)c1ncnc(Cl)c1Nc1ccns1 + chlorine (ClCl) = CC(C)(C)C(N)c1ncnc(Cl)c1Nc1cc(Cl)ns1 + hydrogen chloride (Cl)	-29.7	-28.9	21.2
CC(C)(C)C(N)c1ncnc(Cl)c1Nc1ccns1 + chlorine (ClCl) = CC(C)(CCl)C(N)c1ncnc(Cl)c1Nc1ccns1 + hydrogen chloride (Cl)	-28.7	-28.5	20.9
CC(C)(C)C(N)c1ncnc(Cl)c1Nc1ccns1 + nitric acid (O[N+](=O)[O-]) = CC(C)(C)C(N)c1nc([N+](=O)[O-])nc(Cl)c1Nc1ccns1 + water (O)	-24.4	-22.9	16.8
CC(C)(C)C(N)c1ncnc(Cl)c1Nc1ccns1 + nitric acid (O[N+](=O)[O-]) = CC(C)(C)C(N)c1ncnc(Cl)c1Nc1sncc1[N+](=O)[O-] + water (O)	-30.8	-29.7	21.7
CC(C)(C)C(N)c1ncnc(Cl)c1Nc1ccns1 + methane (C) = CC(C)(C)CN + Cc1ncnc(Cl)c1Nc1ccns1	5.2	0.8	-0.6
CC(C)(C)C(N)c1ncnc(Cl)c1Nc1ccns1 + methane (C) = isobutane (CC(C)C) + CC(N)c1ncnc(Cl)c1Nc1ccns1	3.6	0.6	-0.4
CC(C)(C)C(N)c1ncnc(Cl)c1Nc1ccns1 + chlorine (ClCl) = CC(C)(C)C(N)c1ncnc(Cl)c1Nc1sncc1Cl + hydrogen chloride (Cl)	-26.9	-26.0	19.0
CC(C)(C)C(O)(Br)c1ncsc1Cl + nitric acid (O[N+](=O)[O-]) = CC(C)(C)C(O)(Br)c1nc([N+](=O)[O-])sc1Cl + water (O)	-22.4	-21.1	15.5
CC(C)(C)C(O)(Br)c1ncsc1Cl + ammonia (N) = CC(C)(C)C(N)(O)c1ncsc1Cl + hydrogen bromide (Br)	-1.9	-1.2	0.9
CC(C)(C)C(O)(Br)c1ncsc1Cl + methane (C) = ethane (CC) + CC(C)C(O)(Br)c1ncsc1Cl	0.4	-1.3	1.0
CC(C)(C)C(O)(Br)c1ncsc1Cl + chlorine (ClCl) = CC(C)(C)C(O)(Br)c1nc(Cl)sc1Cl + hydrogen chloride (Cl)	-26.2	-25.7	18.8
CC(C)(C)C(O)(Br)c1ncsc1Cl + chlorine (ClCl) = CC(C)(CCl)C(O)(Br)c1ncsc1Cl + hydrogen chloride (Cl)	-27.8	-27.1	19.9
CC(C)(C)C(O)(Br)c1ncsc1Cl + hydrogen chloride (Cl) = CC(C)(C)C(O)(Cl)c1ncsc1Cl + hydrogen bromide (Br)	1.1	1.0	-0.7
CC(C)(C)C(OC=CC=NO)c1nc(Br)ns1 + 1,3-butadiene (C=CC=C) = CC(C)(C)C(OC1CC=CCC1C=NO)c1nc(Br)ns1	-35.9	-21.0	15.4
CC(C)(C)C(OC=CC=NO)c1nc(Br)ns1 + hydrogen bromide (Br) = CC(C)(C)C(OC(Br)CC=NO)c1nc(Br)ns1	-13.8	-3.0	2.2
CC(C)(C)C(OC=CC=NO)c1nc(Br)ns1 + bromine (BrBr) = CC(C)(C)C(OC(Br)C(Br)C=NO)c1nc(Br)ns1	-21.4	-9.2	6.8
CC(C)(C)C(OC=CC=NO)c1nc(Br)ns1 + hydrogen ([H][H]) = CC(C)(C)C(OC=CCNO)c1nc(Br)ns1	-9.6	-1.1	0.8
CC(C)(C)C(OC=CC=NO)c1nc(Br)ns1 + hydrogen chloride (Cl) = CC(C)(C)C(OC(Cl)CC=NO)c1nc(Br)ns1	-12.1	-1.3	1.0
CC(C)(C)C(OC=CC=NO)c1nc(Br)ns1 + chlorine (ClCl) = CC(C)(C)C(Cl)(OC=CC=NO)c1nc(Br)ns1 + hydrogen chloride (Cl)	-26.8	-26.1	19.1
CC(C)(C)C(OC=CC=NO)c1nc(Br)ns1 + hydrogen bromide (Br) = CC(C)(C)C(OCC(Br)C=NO)c1nc(Br)ns1	-9.4	1.5	-1.1
CC(C)(C)C(OC=CC=NO)c1nc(Br)ns1 + water (O) = CC(C)(C)C(OCC(O)C=NO)c1nc(Br)ns1	-3.2	8.2	-6.0
CC(C)(C)C(Oc1ccc[nH]1)C(O)Cc1ncc(C(=O)O)[nH]1 + methylamine (CN) = CNC(=O)c1cnc(CC(O)C(Oc2ccc[nH]2)C(C)(C)C)[nH]1 + water (O)	-5.8	-5.7	4.2
CC(C)(C)C(Oc1ccc[nH]1)C(O)Cc1ncc(C(=O)O)[nH]1 + methanol (CO) = COC(=O)c1cnc(CC(O)C(Oc2ccc[nH]2)C(C)(C)C)[nH]1 + water (O)	-6.3	-5.2	3.8
CC(C)(C)C(Oc1ccc[nH]1)C(O)Cc1ncc(C(=O)O)[nH]1 + methane (C) = Cc1cnc(CC(O)C(Oc2ccc[nH]2)C(C)(C)C)[nH]1 + formic acid (O=CO)	8.7	6.3	-4.6
CC(C)(C)C(Oc1ccc[nH]1)C(O)Cc1ncc(C(=O)O)[nH]1 = CC(C)(C)C(Oc1ccc[nH]1)C(O)Cc1ncc[nH]1 + carbon dioxide (O=C=O)	-2.8	-13.6	10.0
CC(C)(C)C(Oc1ccc[nH]1)C(O)Cc1ncc(C(=O)O)[nH]1 = CC(C)(C)C(C=Cc1ncc(C(=O)O)[nH]1)Oc1ccc[nH]1 + water (O)	9.5	-3.4	2.5
CC(C)(C)C(Oc1ccc[nH]1)C(O)Cc1ncc(C(=O)O)[nH]1 + chlorine (ClCl) = CC(C)(CCl)C(Oc1ccc[nH]1)C(O)Cc1ncc(C(=O)O)[nH]1 + hydrogen chloride (Cl)	-25.8	-24.3	17.8
CC(C)(C)C(Oc1ccc[nH]1)C(O)Cc1ncc(C(=O)O)[nH]1 + chlorine (ClCl) = CC(C)(C)C(Oc1[nH]ccc1Cl)C(O)Cc1ncc(C(=O)O)[nH]1 + hydrogen chloride (Cl)	-25.9	-25.6	18.8
CC(C)(C)C(Oc1ccc[nH]1)C(O)Cc1ncc(C(=O)O)[nH]1 + chlorine (ClCl) = CC(C)(C)C(Oc1ccc[nH]1)C(O)Cc1nc(Cl)c(C(=O)O)[nH]1 + hydrogen chloride (Cl)	-27.9	-26.8	19.6
CC(C)(C)C(Oc1ccccc1)c1cnc[nH]1 + methane (C) = neopentane (CC(C)(C)C) + c1ccc(OCc2cnc[nH]2)cc1	7.2	5.6	-4.1
CC(C)(C)C(Oc1ccccc1)c1cnc[nH]1 + chlorine (ClCl) = CC(C)(C)C(Cl)(Oc1ccccc1)c1cnc[nH]1 + hydrogen chloride (Cl)	-28.2	-27.0	19.8
CC(C)(C)C(Oc1ccccc1)c1cnc[nH]1 + chlorine (ClCl) = CC(C)(C)C(Oc1ccccc1)c1cnc(Cl)[nH]1 + hydrogen chloride (Cl)	-27.5	-26.7	19.6
CC(C)(C)C(Oc1ccccc1)c1cnc[nH]1 + nitric acid (O[N+](=O)[O-]) = CC(C)(C)C(Oc1ccccc1)c1cnc([N+](=O)[O-])[nH]1 + water (O)	-26.8	-25.0	18.3
CC(C)(C)C(Oc1ccccc1)c1cnc[nH]1 + chlorine (ClCl) = CC(C)(CCl)C(Oc1ccccc1)c1cnc[nH]1 + hydrogen chloride (Cl)	-28.9	-28.0	20.5
CC(C)(C)C(Oc1ccccc1)c1cnc[nH]1 + nitric acid (O[N+](=O)[O-]) = CC(C)(C)C(Oc1cccc([N+](=O)[O-])c1)c1cnc[nH]1 + water (O)	-30.3	-28.7	21.0
CC(C)(C)C(Oc1ccccc1)c1cnc[nH]1 + chlorine (ClCl) = CC(C)(C)C(Oc1ccc(Cl)cc1)c1cnc[nH]1 + hydrogen chloride (Cl)	-28.9	-28.4	20.8